Conformers (computed, isolated molecules, atoms numbered as in the SMILES, hydrogens last, machine-learned potential, ±0.1 kcal/mol):

**O=C(Cc1cccs1)[C@@H](O)[N+](=O)[O-]**

conformer: shape | energy above the lowest (kcal/mol)
1: O1-C2-C3-C4 122°; C2-C3-C4-C5 105°; O1-C2-C9-O10 -12°; C2-C9-O10-H20 22°; C2-C9-N11-O12 -94°; hydrogen bond O10-H···O1 2.05 Å | 0.00
2: O1-C2-C3-C4 117°; C2-C3-C4-C5 -71°; O1-C2-C9-O10 -13°; C2-C9-O10-H20 23°; C2-C9-N11-O12 -97°; hydrogen bond O10-H···O1 2.06 Å | 0.45
3: O1-C2-C3-C4 -69°; C2-C3-C4-C5 -99°; O1-C2-C9-O10 -3°; C2-C9-O10-H20 16°; C2-C9-N11-O12 89°; hydrogen bond O10-H···O1 2.03 Å | 1.47

**OCC[C@@H](CO)CC(F)(F)F**

1: H12-O1-C2-C3 -67°; O1-C2-C3-C4 75°; C2-C3-C4-C5 -67°; C3-C4-C5-O6 76°; C4-C5-O6-H20 165°; hydrogen bond O1-H···O6 1.86 Å | 0.00
2: H12-O1-C2-C3 -175°; O1-C2-C3-C4 -81°; C2-C3-C4-C5 66°; C3-C4-C5-O6 -71°; C4-C5-O6-H20 71°; hydrogen bond O6-H···O1 1.83 Å | 1.02
3: H12-O1-C2-C3 71°; O1-C2-C3-C4 -79°; C2-C3-C4-C5 64°; C3-C4-C5-O6 -73°; C4-C5-O6-H20 -165°; hydrogen bond O1-H···O6 1.85 Å | 1.11
4: H12-O1-C2-C3 14°; O1-C2-C3-C4 -80°; C2-C3-C4-C5 46°; C3-C4-C5-O6 57°; C4-C5-O6-H20 172°; hydrogen bond O1-H···O6 1.98 Å | 1.31
5: H12-O1-C2-C3 67°; O1-C2-C3-C4 -81°; C2-C3-C4-C5 68°; C3-C4-C5-O6 -70°; C4-C5-O6-H20 -171°; hydrogen bond O1-H···O6 1.86 Å | 1.54